## Calculated conformers (isolated molecules, atoms numbered as in the SMILES, hydrogens last, from a machine-learned potential, ±0.1 kcal/mol)

### COP(=O)(CC(=O)NC[N+](=O)[O-])OC

{"conformer": "1", "shape": "C1-O2-P3-O4 -56°; O2-P3-C5-C6 171°; P3-C5-C6-O7 137°; C5-C6-N8-C9 178°; C6-N8-C9-N10 -78°; hydrogen bond N8-H···O4 1.95 Å", "energy_above_the_lowest_kcal_per_mol": 0.00}
{"conformer": "2", "shape": "C1-O2-P3-O4 -50°; O2-P3-C5-C6 77°; P3-C5-C6-O7 -147°; C5-C6-N8-C9 169°; C6-N8-C9-N10 -81°; hydrogen bond N8-H···O4 2.00 Å", "energy_above_the_lowest_kcal_per_mol": 1.83}
{"conformer": "3", "shape": "C1-O2-P3-O4 -166°; O2-P3-C5-C6 171°; P3-C5-C6-O7 135°; C5-C6-N8-C9 179°; C6-N8-C9-N10 -77°; hydrogen bond N8-H···O4 1.96 Å", "energy_above_the_lowest_kcal_per_mol": 1.95}
{"conformer": "4", "shape": "C1-O2-P3-O4 -20°; O2-P3-C5-C6 68°; P3-C5-C6-O7 -131°; C5-C6-N8-C9 -170°; C6-N8-C9-N10 77°; hydrogen bond N8-H···O4 2.01 Å", "energy_above_the_lowest_kcal_per_mol": 2.07}
{"conformer": "5", "shape": "C1-O2-P3-O4 171°; O2-P3-C5-C6 62°; P3-C5-C6-O7 -133°; C5-C6-N8-C9 -171°; C6-N8-C9-N10 74°; hydrogen bond N8-H···O4 2.03 Å", "energy_above_the_lowest_kcal_per_mol": 3.28}

### CC[C@](O)(Cc1ccc(N)cc1)OC

{"conformer": "1", "shape": "C1-C2-C3-O4 -176°; C2-C3-O4-H20 -170°; C2-C3-C5-C6 168°; C3-C5-C6-C7 -97°; C8-C9-N10-H25 -27°", "energy_above_the_lowest_kcal_per_mol": 0.00}
{"conformer": "2", "shape": "C1-C2-C3-O4 63°; C2-C3-O4-H20 -171°; C2-C3-C5-C6 173°; C3-C5-C6-C7 -95°; C8-C9-N10-H25 156°", "energy_above_the_lowest_kcal_per_mol": 0.82}
{"conformer": "3", "shape": "C1-C2-C3-O4 -179°; C2-C3-O4-H20 50°; C2-C3-C5-C6 49°; C3-C5-C6-C7 -112°; C8-C9-N10-H25 -27°", "energy_above_the_lowest_kcal_per_mol": 1.63}
{"conformer": "4", "shape": "C1-C2-C3-O4 63°; C2-C3-O4-H20 -177°; C2-C3-C5-C6 -52°; C3-C5-C6-C7 -65°; C8-C9-N10-H25 28°", "energy_above_the_lowest_kcal_per_mol": 1.83}

### C#Cn1c(F)nnc1[C@H](C)[C@H]1OCC[C@@H]1CCC

{"conformer": "1", "shape": "N7-C8-C9-C10 37°; C8-C9-C11-O12 -55°; C14-C15-C16-C17 63°; C15-C16-C17-C18 178°", "energy_above_the_lowest_kcal_per_mol": 0.00}
{"conformer": "2", "shape": "N7-C8-C9-C10 36°; C8-C9-C11-O12 -61°; C14-C15-C16-C17 73°; C15-C16-C17-C18 67°", "energy_above_the_lowest_kcal_per_mol": 0.41}
{"conformer": "3", "shape": "N7-C8-C9-C10 36°; C8-C9-C11-O12 -65°; C14-C15-C16-C17 174°; C15-C16-C17-C18 -71°", "energy_above_the_lowest_kcal_per_mol": 0.57}
{"conformer": "4", "shape": "N7-C8-C9-C10 -125°; C8-C9-C11-O12 -176°; C14-C15-C16-C17 65°; C15-C16-C17-C18 178°", "energy_above_the_lowest_kcal_per_mol": 0.78}
{"conformer": "5", "shape": "N7-C8-C9-C10 -126°; C8-C9-C11-O12 177°; C14-C15-C16-C17 178°; C15-C16-C17-C18 -174°", "energy_above_the_lowest_kcal_per_mol": 0.88}